## Geometry, computed (gas phase, Å, at the energy minimum)

### CC(=O)c1ccc(C(N)=O)nc1, C8H8N2O2

20
CC(=O)c1ccc(C(N)=O)nc1 C8H8N2O2
H 1.594 -1.394 -2.832
H -4.117 -0.473 2.346
H 0.140 -1.725 -0.970
C 0.038 -0.793 -0.431
C 0.817 1.383 0.187
N -3.266 -0.489 1.818
O -2.683 1.603 2.487
H -0.527 2.401 1.548
C -1.223 0.460 0.999
C 2.423 -1.233 -2.143
H 2.455 -2.083 -1.461
H 1.561 2.163 0.117
O 3.045 0.948 -1.434
C 2.232 0.049 -1.378
C -0.317 1.516 0.966
H 3.354 -1.174 -2.697
C -2.462 0.592 1.845
H -3.011 -1.276 1.248
C 1.007 0.203 -0.533
N -1.060 -0.678 0.318

Rotational constants (GHz): 2.828, 0.484, 0.414

### CC(=O)c1ccc(C=O)nc1, C8H7NO2

18
CC(=O)c1ccc(C=O)nc1 C8H7NO2
C -1.437 0.539 1.361
N -0.205 1.056 1.366
H -1.874 1.791 3.098
O -3.484 0.683 2.563
C -1.883 -0.408 0.441
O 0.916 -1.627 -2.391
H 3.217 -0.676 -2.395
C 1.264 -0.796 -1.579
H -1.273 -1.576 -1.272
H 2.619 0.859 -1.725
C 2.655 -0.221 -1.586
C -0.997 -0.845 -0.526
H 1.630 1.056 0.454
H -2.897 -0.772 0.508
C 0.638 0.624 0.428
C 0.297 -0.322 -0.538
C -2.340 1.049 2.431
H 3.154 -0.414 -0.637

Rotational constants (GHz): 3.538, 0.588, 0.506

### CC(=O)c1ccc(CO)cn1, C8H9NO2

20
CC(=O)c1ccc(CO)cn1 C8H9NO2
H 2.393 2.750 0.222
C 0.828 1.299 0.361
C -1.154 -3.348 -0.257
C 0.867 0.053 0.978
H 1.464 -0.090 1.871
C -0.664 0.337 -1.246
H 2.068 2.184 1.858
C 0.037 1.435 -0.780
O 0.798 3.626 1.058
C -0.550 -0.868 -0.552
O -2.016 -1.988 -2.017
H -0.029 2.393 -1.278
H 0.079 3.416 1.659
C -1.309 -2.073 -1.034
H -1.755 -4.121 -0.724
H -1.292 0.380 -2.122
H -1.462 -3.193 0.776
H -0.106 -3.640 -0.225
N 0.201 -1.018 0.541
C 1.600 2.466 0.911

Rotational constants (GHz): 3.279, 0.570, 0.500

### CC(=O)c1ccc(F)cn1, C7H6FNO

16
CC(=O)c1ccc(F)cn1 C7H6FNO
H -0.888 -2.738 -0.508
C 1.257 0.140 0.766
C -0.279 -1.921 -0.147
C 0.882 -2.180 0.565
C -1.657 1.885 -1.033
C 0.080 0.329 0.044
F 1.233 -3.449 0.794
H -1.852 2.943 -1.175
C 1.675 -1.152 1.037
C -0.382 1.725 -0.258
O 0.274 2.672 0.125
H 1.814 1.004 1.096
H 2.576 -1.367 1.592
H -2.480 1.410 -0.501
N -0.677 -0.678 -0.404
H -1.576 1.377 -1.993

Rotational constants (GHz): 3.741, 0.807, 0.666

### CC(=O)c1ccc(N(C)C)cn1, C9H12N2O

24
CC(=O)c1ccc(N(C)C)cn1 C9H12N2O
H 1.364 -2.397 -1.811
C 0.707 -2.868 -1.083
H 1.274 -3.036 -0.161
C 0.092 1.778 0.547
H 1.773 4.702 1.332
C 1.749 3.687 0.950
H 2.100 3.654 -0.080
N 1.137 1.087 0.077
H -1.664 -3.754 -1.015
C -1.699 -2.775 -0.547
H 1.816 -0.666 -0.715
C -0.321 -0.790 -0.365
N -0.479 -2.063 -0.868
C -1.400 -0.054 0.153
H -2.566 -2.249 -0.944
H -2.389 -0.481 0.204
C 0.341 3.166 1.032
H 2.417 3.045 1.523
H -1.994 1.831 1.005
C -1.189 1.235 0.603
H 0.404 -3.831 -1.485
C 0.936 -0.151 -0.356
O -0.573 3.835 1.475
H -1.837 -2.906 0.532

Rotational constants (GHz): 2.646, 0.485, 0.414

### CC(=O)c1ccc(N)cn1, C7H8N2O

18
CC(=O)c1ccc(N)cn1 C7H8N2O
N -2.014 0.929 -2.521
C -1.112 0.641 -1.510
H 0.784 -2.466 2.008
H 0.171 -1.195 3.035
H 0.451 1.939 -2.224
C 1.036 0.836 -0.475
C 0.160 1.214 -1.475
C 0.626 -0.106 0.466
H 1.854 -1.758 3.254
C 1.560 -0.528 1.553
C -1.428 -0.295 -0.517
H 2.030 1.251 -0.400
H -2.407 -0.762 -0.514
N -0.591 -0.662 0.444
O 2.674 -0.047 1.623
C 1.068 -1.555 2.534
H -1.882 1.814 -2.979
H -2.979 0.751 -2.301

Rotational constants (GHz): 3.718, 0.826, 0.679